**Computed reaction energies (gas phase, 298.15 K, from a machine-learned potential, ±3 kJ/mol)**

| reaction | type | reaction enthalpy (kJ/mol) |
| --- | --- | --- |
| CC(C)(C)C=CCc1ccccc1 + 1,3-butadiene, C=CC=C → CC(C)(C)C1CC=CCC1Cc1ccccc1 | Diels-Alder reaction with 1,3-butadiene | -144 |
| CC(C)(C)C=CCc1ccccc1 + methane, C → CC=CC(C)(C)C + toluene, Cc1ccccc1 | exchange of groups with methane | 12 |
| CC(C)(C)C=CCc1ccccc1 + hydrogen chloride, Cl → CC(C)(C)CC(Cl)Cc1ccccc1 | addition of hydrogen chloride to the C=C bond | -61 |
| CC(C)(C)C=CCc1ccccc1 + nitric acid, O[N+](=O)[O-] → CC(C)(C)C=CCc1ccc([N+](=O)[O-])cc1 + water, O | nitration of the aromatic ring with nitric acid | -131 |
| COc1ccc(C2C=C2)cc1 + chlorine, ClCl → COc1ccc(C2(Cl)C=C2)cc1 + hydrogen chloride, Cl | chlorination of a saturated carbon | -131 |
| COc1ccc(C2C=C2)cc1 + nitric acid, O[N+](=O)[O-] → COc1ccc(C2C=C2)c([N+](=O)[O-])c1 + water, O | nitration of the aromatic ring with nitric acid | -114 |
| COc1ccc(C2C=C2)cc1 + bromine, BrBr → COc1ccc(C2C(Br)C2Br)cc1 | addition of bromine to the C=C bond | -199 |
| COc1ccc(C2C=C2)cc1 + hydrogen chloride, Cl → COc1ccc(C2CC2Cl)cc1 | addition of hydrogen chloride to the C=C bond | -154 |